## Reaction energies (calculated, isolated molecules, 298.15 K, machine-learned potential, ±0.5 kcal/mol)

| reaction | reaction enthalpy (kcal/mol) |
| --- | --- |
| NCC#CCCl + ClCl (chlorine) → NC(Cl)C#CCCl + Cl (hydrogen chloride) | -30.7 |
| NCC#CCCl + ClCl (chlorine) → NCC#CC(Cl)Cl + Cl (hydrogen chloride) | -24.0 |
| NCC#CCCl + [H][H] (hydrogen) → NCC=CCCl | -42.5 |
| NCC#CCCl + C (methane) → CC#CCN + CCl (chloromethane) | 0.2 |